Conformers (calculated, gas phase, atoms numbered as in the SMILES, hydrogens last, from a machine-learned potential, ±0.4 kJ/mol):

**CC#Cc1cccc(/C=C/C(N)=O)c1**

conformer	shape	relative energy (kJ/mol)
1	C7-C8-C9-C10 -174°; C9-C10-C11-N12 -179°; C10-C11-N12-H23 11°	0.00
2	C7-C8-C9-C10 -4°; C9-C10-C11-N12 179°; C10-C11-N12-H23 -175°	0.33
3	C7-C8-C9-C10 4°; C9-C10-C11-N12 -179°; C10-C11-N12-H23 7°	0.34
4	C7-C8-C9-C10 7°; C9-C10-C11-N12 20°; C10-C11-N12-H23 25°	5.88
5	C7-C8-C9-C10 -177°; C9-C10-C11-N12 21°; C10-C11-N12-H23 172°	6.18

**CC#Cc1cccc(/C=C\C(N)=O)c1**

conformer	shape	relative energy (kJ/mol)
1	C7-C8-C9-C10 142°; C9-C10-C11-N12 -49°; C10-C11-N12-H23 171°	0.00
2	C7-C8-C9-C10 40°; C9-C10-C11-N12 53°; C10-C11-N12-H23 -15°	0.04
3	C7-C8-C9-C10 41°; C9-C10-C11-N12 49°; C10-C11-N12-H23 -15°	0.10
4	C7-C8-C9-C10 44°; C9-C10-C11-N12 45°; C10-C11-N12-H23 -15°	0.21